## Bond dissociation enthalpies (computed, isolated molecules, 298.15 K, some bonds left out, machine-learned potential, ±0.5 kcal/mol)

### CSCC(N)(C#N)N(C)C

bond	radicals formed	bond dissociation enthalpy (kcal/mol)
C-N	CSC[C](N)C#N + C[N]C	61.7
C-C	[CH2]SC + CN(C)[C](N)C#N	63.5
C-N	CSC[C](C#N)N(C)C + [NH2]	68.9
C-S	C[S] + [CH2]C(N)(C#N)N(C)C	73.1
C-S	[CH3] + CN(C)C(N)(C#N)C[S]	73.7
C-N	C[N]C(N)(C#N)CSC + [CH3]	78.8
C-H	[CH2]N(C)C(N)(C#N)CSC + [H]	92.8
C-H	CS[CH]C(N)(C#N)N(C)C + [H]	93.3
C-H	[CH2]SCC(N)(C#N)N(C)C + [H]	95.0
N-H	CSCC([NH])(C#N)N(C)C + [H]	102.6
C-C	CSC[C](N)N(C)C + [C]#N	108.2

### C=CCCOCCCl

bond	radicals formed	bond dissociation enthalpy (kcal/mol)
C-C	[CH2]C=C + [CH2]OCCCl	72.6
C-Cl	[CH2]COCCC=C + [Cl]	84.8
C-O	C=CCC[O] + [CH2]CCl	85.1
C-C	[CH2]OCCC=C + [CH2]Cl	85.2
C-O	[CH2]CC=C + [O]CCCl	86.3
C-H	C=C[CH]COCCCl + [H]	86.3
C-H	C=CCCO[CH]CCl + [H]	92.8
C-H	C=CC[CH]OCCCl + [H]	95.7
C-H	C=CCCOC[CH]Cl + [H]	98.5
C-C	[CH]=C + [CH2]COCCCl	101.1
C-H	C=[C]CCOCCCl + [H]	108.1
C-H	[CH]=CCCOCCCl + [H]	111.0

### O=C(CC1CO1)OO[N+](=O)[O-]

bond	radicals formed	bond dissociation enthalpy (kcal/mol)
N-O	[O]OC(=O)CC1CO1 + O=[N+][O-]	28.5
O-O	[O]C(=O)CC1CO1 + [O][N+](=O)[O-]	30.7
C-C	[CH2]C(=O)OO[N+](=O)[O-] + [CH]1CO1	91.7
C-H	O=C([CH]C1CO1)OO[N+](=O)[O-] + [H]	92.8
C-H	O=C(C[C]1CO1)OO[N+](=O)[O-] + [H]	103.0
C-H	O=C(CC1[CH]O1)OO[N+](=O)[O-] + [H]	103.9

### CSC(CN)CC(=O)O

bond	radicals formed	bond dissociation enthalpy (kcal/mol)
C-S	C[S] + NC[CH]CC(=O)O	71.1
C-S	[CH3] + NCC([S])CC(=O)O	73.6
C-C	CS[CH]CC(=O)O + [CH2]N	76.0
C-C	CS[CH]CN + [CH2]C(=O)O	79.0
C-N	[CH2]C(CC(=O)O)SC + [NH2]	86.2
C-H	CS[C](CN)CC(=O)O + [H]	89.1
C-H	CSC([CH]N)CC(=O)O + [H]	91.1
C-C	[CH2]C(CN)SC + O=[C]O	92.0
C-H	CSC([CH]C(=O)O)CN + [H]	92.2
C-H	[CH2]SC(CN)CC(=O)O + [H]	93.6
N-H	CSC(C[NH])CC(=O)O + [H]	100.1
C-O	CSC(CN)C[C]=O + [OH]	109.4
O-H	CSC(CN)CC([O])=O + [H]	109.6

### SCC=NCS

bond	radicals formed	bond dissociation enthalpy (kcal/mol)
C-S	[CH2]N=CCS + [SH]	62.3
C-S	[SH] + [CH2]C=NCS	63.5
C-N	[N]=CCS + [CH2]S	69.5
C-H	S[CH]N=CCS + [H]	82.6
C-H	S[CH]C=NCS + [H]	84.3
C-C	[CH2]S + [CH]=NCS	85.1
S-H	[S]CN=CCS + [H]	87.5
S-H	[S]CC=NCS + [H]	87.9
C-H	SC[C]=NCS + [H]	99.2

### N#Cc1cccc(CCC2CC2)c1

bond	radicals formed	bond dissociation enthalpy (kcal/mol)
C-C	[CH2]c1cccc(C#N)c1 + [CH2]C1CC1	75.5
C-H	N#Cc1cccc([CH]CC2CC2)c1 + [H]	89.0
C-H	N#Cc1cccc(C[CH]C2CC2)c1 + [H]	97.4
C-C	[CH2]Cc1cccc(C#N)c1 + [CH]1CC1	99.4
C-C	N#Cc1c[c]ccc1 + [CH2]CC1CC1	104.3
C-H	N#Cc1cccc(CC[C]2CC2)c1 + [H]	106.2
C-H	N#Cc1cccc(CCC2[CH]C2)c1 + [H]	109.0
C-H	N#Cc1cc[c]c(CCC2CC2)c1 + [H]	112.9
C-H	N#Cc1c[c]cc(CCC2CC2)c1 + [H]	113.2
C-H	N#Cc1[c]c(CCC2CC2)ccc1 + [H]	114.3
C-H	N#Cc1[c]ccc(CCC2CC2)c1 + [H]	114.7
C-C	[C]#N + [c]1cccc(CCC2CC2)c1	134.0

### O=C(OCCO)C(O)C(F)(F)F

bond	radicals formed	bond dissociation enthalpy (kcal/mol)
C-C	O=C([CH]O)OCCO + F[C](F)F	80.3
C-C	O=[C]OCCO + O[CH]C(F)(F)F	87.4
C-H	O=C(OCCO)[C](O)C(F)(F)F + [H]	87.7
C-C	[CH2]OC(=O)C(O)C(F)(F)F + [CH2]O	88.2
C-H	O=C(OC[CH]O)C(O)C(F)(F)F + [H]	91.8
C-O	O=C([CH]C(F)(F)F)OCCO + [OH]	93.8
C-O	[O]C(=O)C(O)C(F)(F)F + [CH2]CO	94.7
C-O	[CH2]COC(=O)C(O)C(F)(F)F + [OH]	95.3
C-H	O=C(O[CH]CO)C(O)C(F)(F)F + [H]	100.4
C-O	O=[C]C(O)C(F)(F)F + [O]CCO	102.2
O-H	[O]CCOC(=O)C(O)C(F)(F)F + [H]	107.1
O-H	[O]C(C(=O)OCCO)C(F)(F)F + [H]	113.4
C-F	O=C(OCCO)C(O)[C](F)F + [F]	126.6

### COC(=O)CNC(=O)CC(C)=O

bond	radicals formed	bond dissociation enthalpy (kcal/mol)
C-C	[CH2]C(=O)NCC(=O)OC + C[C]=O	81.3
C-C	COC(=O)CN[C]=O + [CH2]C(C)=O	83.0
C-H	COC(=O)[CH]NC(=O)CC(C)=O + [H]	84.7
C-C	COC(=O)CNC(=O)C[C]=O + [CH3]	86.0
C-C	CO[C]=O + [CH2]NC(=O)CC(C)=O	86.1
C-O	[CH3] + CC(=O)CC(=O)NCC([O])=O	88.6
C-H	COC(=O)CNC(=O)[CH]C(C)=O + [H]	91.2
C-N	[CH2]C(=O)OC + CC(=O)CC([NH])=O	93.8
C-H	[CH2]C(=O)CC(=O)NCC(=O)OC + [H]	96.7
C-N	COC(=O)C[NH] + CC(=O)C[C]=O	98.8
C-H	[CH2]OC(=O)CNC(=O)CC(C)=O + [H]	100.1
C-O	C[O] + CC(=O)CC(=O)NC[C]=O	100.6
N-H	COC(=O)C[N]C(=O)CC(C)=O + [H]	109.9